A relaxed molecule: calculated positions (Å); atoms in the order of the SMILES, hydrogens last

**F/C(=C\Br)C1CC1**

atom x y z
F1 2.111 0.907 -0.221
C2 0.839 0.797 0.191
C3 0.473 1.295 1.367
Br4 1.674 2.133 2.533
C5 -0.023 0.103 -0.774
C6 -1.252 -0.626 -0.316
C7 -0.054 -1.406 -0.771
H8 -0.546 1.244 1.705
H9 -0.067 0.577 -1.746
H10 -1.475 -0.630 0.739
H11 -2.114 -0.589 -0.964
H12 0.531 -1.904 -0.014
H13 -0.096 -1.902 -1.728

C2=C3 Z: F1 and Br4 on the same side